Conformers (computed, isolated molecules, atoms numbered as in the SMILES, hydrogens last, from a machine-learned potential, ±0.4 kJ/mol)

NNc1nc(CCO)oc1/C(S)=N\O

conformer: shape | ΔE (kJ/mol)
- 1: H15-N1-N2-C3 -33°; N1-N2-C3-N4 -23°; N4-C5-C6-C7 122°; C5-C6-C7-O8 72°; C6-C7-O8-H22 -59°; hydrogen bond N2-H···O14 1.98 Å | 0.0
- 2: H15-N1-N2-C3 81°; N1-N2-C3-N4 -23°; N4-C5-C6-C7 -125°; C5-C6-C7-O8 -73°; C6-C7-O8-H22 59°; hydrogen bond N2-H···O14 1.99 Å | 0.1
- 3: H15-N1-N2-C3 -33°; N1-N2-C3-N4 -23°; N4-C5-C6-C7 -52°; C5-C6-C7-O8 -66°; C6-C7-O8-H22 166°; hydrogen bond N2-H···O14 1.98 Å | 4.2
- 4: H15-N1-N2-C3 -82°; N1-N2-C3-N4 23°; N4-C5-C6-C7 -115°; C5-C6-C7-O8 -180°; C6-C7-O8-H22 178°; hydrogen bond N2-H···O14 1.98 Å | 4.5
- 5: H15-N1-N2-C3 -33°; N1-N2-C3-N4 -24°; N4-C5-C6-C7 -69°; C5-C6-C7-O8 179°; C6-C7-O8-H22 -179°; hydrogen bond N2-H···O14 1.98 Å | 5.2

O=C(O)Cc1cc(Cc2ccccc2)[nH]n1

- 1: O1-C2-O3-H17 176°; O1-C2-C4-C5 -151°; C2-C4-C5-C6 135°; C6-C7-C8-C9 -160°; C7-C8-C9-C10 -96°; hydrogen bond O3-H···N16 1.83 Å | 0.0
- 2: O1-C2-O3-H17 -175°; O1-C2-C4-C5 147°; C2-C4-C5-C6 -131°; C6-C7-C8-C9 -164°; C7-C8-C9-C10 -98°; hydrogen bond O3-H···N16 1.85 Å | 0.2
- 3: O1-C2-O3-H17 0°; O1-C2-C4-C5 12°; C2-C4-C5-C6 -60°; C6-C7-C8-C9 147°; C7-C8-C9-C10 -70° | 3.5

C#CCC(=O)CC(=O)C(=C)C

- 1: C2-C3-C4-O5 154°; C3-C4-C6-C7 -59°; C4-C6-C7-O8 -13°; C6-C7-C9-C10 3° | 0.0
- 2: C2-C3-C4-O5 -153°; C3-C4-C6-C7 60°; C4-C6-C7-O8 10°; C6-C7-C9-C10 -1° | 0.0
- 3: C2-C3-C4-O5 -115°; C3-C4-C6-C7 78°; C4-C6-C7-O8 -88°; C6-C7-C9-C10 -11° | 2.2